Enthalpies of isomers (computed, gas phase, 298.15 K)

C7H9NO3S (±0.01 eV)

| isomer | ΔH relative to the lowest isomer listed (eV) |
| --- | --- |
| C[S@@](=O)C/C(=N/O)c1ccco1 | 0.000 |
| C[S@@](=O)C/C(=N\O)c1ccco1 | 0.021 |

C5H9ClSi (±0.014 eV)

| isomer | ΔH relative to the lowest isomer listed (eV) |
| --- | --- |
| C=C([SiH3])/C=C/CCl | 0.000 |
| [SiH3]/C(=C/Cl)C1CC1 | 0.350 |
| CC#CC[C@@H]([SiH3])Cl | 0.559 |

C13H18N4O2 (±0.013 eV)

| isomer | ΔH relative to the lowest isomer listed (eV) |
| --- | --- |
| NC(=O)[C@@H]1CC[C@@H](/N=N/c2ccccc2)[C@H](NO)C1 | 0.000 |
| NC(=O)[C@@H]1CC[C@@H](/N=N/c2ccccc2)[C@@H](NO)C1 | 0.038 |

C6H12NO6P (±0.03 eV)

| isomer | ΔH relative to the lowest isomer listed (eV) |
| --- | --- |
| CC(=O)N[C@@H]1CO[C@H](OP(=O)(O)O)C1 | 0.000 |
| COP(=O)(CC(=O)NCC(=O)O)OC | 1.020 |

C17H25NO2S2 (±0.04 eV)

| isomer | ΔH relative to the lowest isomer listed (eV) |
| --- | --- |
| OCC[C@@H]1C[C@@H]2SCNC[C@@H](COc3ccccc3)[C@H]2CS1 | 0.000 |
| Cc1sncc1[C@@H](CO)CC[C@@H]1CS[C@@H]2OC[C@@H]3CCC[C@@]132 | 0.121 |
| C[C@@H]1CC[C@@]1(SC(C)(C)C)[C@@H](O)O/N=C/c1ccccc1S | 1.434 |

C9H8N2O6 (±0.03 eV)

| isomer | ΔH relative to the lowest isomer listed (eV) |
| --- | --- |
| N#Cc1[nH]c(O)c(C(=O)OCCO)c1C(=O)O | 0.000 |
| O=C(O)CN(C(=O)O)c1ccc([N+](=O)[O-])cc1 | 1.953 |
| CC(=O)ON(C(=O)O)c1ccc([N+](=O)[O-])cc1 | 3.739 |
| O=C(O)c1c(OC/C=N\O)cccc1[N+](=O)[O-] | 4.979 |